**Enthalpies of isomers (computed, gas phase, 298.15 K, ±0.3 kcal/mol)**

C16H18F2N4OS

isomer	ΔH relative to the lowest isomer listed (kcal/mol)
FC(F)c1cc2c(nn1)[C@@H](NC[C@@H]1COc3cnsc3C1)CCC2	0.0
FC(F)c1cc2c(nn1)[C@@H](NC[C@H]1COc3cnsc3C1)CCC2	1.7

C9H11NO4S

isomer	ΔH relative to the lowest isomer listed (kcal/mol)
CS(=O)(=O)/C(COc1ccccc1)=N/O	0.0
CS(=O)(=O)/C(COc1ccccc1)=N\O	2.1